## Conformers of O=C(C[N+](=O)[O-])/N=C\Cc1ccccc1, calculated (gas phase, atoms numbered as in the SMILES, hydrogens last, from a machine-learned potential, ±0.4 kJ/mol)

{"conformer": "1", "shape": "O1-C2-C3-N4 148°; C2-C3-N4-O5 125°; O1-C2-N7-C8 -73°; N7-C8-C9-C10 115°; C8-C9-C10-C11 110°", "energy_above_the_lowest_kj_per_mol": 0.0}
{"conformer": "2", "shape": "O1-C2-C3-N4 144°; C2-C3-N4-O5 -53°; O1-C2-N7-C8 -67°; N7-C8-C9-C10 -143°; C8-C9-C10-C11 70°", "energy_above_the_lowest_kj_per_mol": 2.4}
{"conformer": "3", "shape": "O1-C2-C3-N4 -1°; C2-C3-N4-O5 89°; O1-C2-N7-C8 -69°; N7-C8-C9-C10 -64°; C8-C9-C10-C11 -70°", "energy_above_the_lowest_kj_per_mol": 5.0}
{"conformer": "4", "shape": "O1-C2-C3-N4 3°; C2-C3-N4-O5 -91°; O1-C2-N7-C8 -68°; N7-C8-C9-C10 -71°; C8-C9-C10-C11 -74°", "energy_above_the_lowest_kj_per_mol": 5.2}
{"conformer": "5", "shape": "O1-C2-C3-N4 7°; C2-C3-N4-O5 84°; O1-C2-N7-C8 -69°; N7-C8-C9-C10 -80°; C8-C9-C10-C11 -77°", "energy_above_the_lowest_kj_per_mol": 5.3}